## Reaction energies (calculated, isolated molecules, 298.15 K, ±0.7 kcal/mol)

reaction,type,heat of reaction (kcal/mol)
C=CC(SC=CCCl)C(=C)C + O (water) → C=CC(SC=CCO)C(=C)C + Cl (hydrogen chloride),exchange of chlorine for hydroxyl,6.2
CC(=O)CC(=N)c1ccncc1 + ClCl (chlorine) → CC(=O)CC(=N)c1ccnc(Cl)c1 + Cl (hydrogen chloride),chlorination of the aromatic ring,-30.1
C=CCC(=O)N(C)CCl + O (water) → C=CCC(=O)O + CNCCl,hydrolysis of the C(=O)-N bond,2.4
CCCC(C=O)Oc1ccccc1 + O[N+](=O)[O-] (nitric acid) → CCCC(C=O)Oc1cccc([N+](=O)[O-])c1 + O (water),nitration of the aromatic ring with nitric acid,-29.9
C1CC2CCNC2N1 + ClCl (chlorine) → ClC12NCCC1CCN2 + Cl (hydrogen chloride),chlorination of a saturated carbon,-36.8